Calculated tautomers (isolated molecules, 298.15 K, from a machine-learned potential, ±0.5 kcal/mol)

| tautomer A | tautomer B | ΔH (A to B) (kcal/mol) | ΔG (A to B) (kcal/mol) | B at equilibrium (%) |
| --- | --- | --- | --- | --- |
| C=CCOC(O)=COS(C)(=O)=O | C=CCOC(=O)COS(C)(=O)=O | -24.9 | -24.7 | >99 |
| C=CCOC(O)=CP(C)C | C=CCOC(=O)CP(C)C | -22.8 | -22.4 | >99 |